Reaction enthalpies from bond strengths (computed, isolated molecules, 298.15 K, bond dissociation enthalpies in kJ/mol, machine-learned potential, ±2 kJ/mol)

CC(C)(C)c1cccc(C=CCC(=O)O)c1 + CCl → C + CC(C)(C)c1cccc(C=CC(Cl)C(=O)O)c1: ΔH -5.2 kJ/mol
  broken: H-C in CC(C)(C)c1cccc(C=CCC(=O)O)c1 320.5, C-Cl in CCl 349.7
  formed: H-C in C 438.0, C-Cl in CC(C)(C)c1cccc(C=CC(Cl)C(=O)O)c1 237.4

NCc1ccc(O)s1 + [H][H] → N + Cc1ccc(O)s1: ΔH -80.8 kJ/mol
  broken: N-C in NCc1ccc(O)s1 291.9, H-H in [H][H] 435.4
  formed: N-H in N 448.6, C-H in Cc1ccc(O)s1 359.5

COC1C=COC1 + ClCl → COC1(Cl)C=COC1 + Cl: ΔH -138.9 kJ/mol
  broken: C-H in COC1C=COC1 347.7, Cl-Cl in ClCl 242.0
  formed: C-Cl in COC1(Cl)C=COC1 297.5, H-Cl in Cl 431.1

CC(C)(C)C1CC(C(N)=O)CCC1=O + C → CC1CC(C(N)=O)CCC1=O + CC(C)C: ΔH 7.4 kJ/mol
  broken: C-C in CC(C)(C)C1CC(C(N)=O)CCC1=O 323.6, C-H in C 438.0
  formed: C-C in CC1CC(C(N)=O)CCC1=O 349.3, C-H in CC(C)C 404.9

O=[N+]([O-])c1ccco1 + CCl → C + O=[N+]([O-])c1ccc(Cl)o1: ΔH -5.2 kJ/mol
  broken: H-C in O=[N+]([O-])c1ccco1 505.6, C-Cl in CCl 349.7
  formed: H-C in C 438.0, C-Cl in O=[N+]([O-])c1ccc(Cl)o1 422.5